Tautomeric equilibria, computed (gas phase, 298.15 K, machine-learned potential, ±0.5 kcal/mol):

| tautomer A | tautomer B | ΔH (A to B) (kcal/mol) | ΔG (A to B) (kcal/mol) | B at equilibrium (%) |
| --- | --- | --- | --- | --- |
| CC(O)=NCC(N)CS | CC(=O)NCC(N)CS | -12.5 | -12.9 | >99 |
| C=C(O)NCC(N)CS | CC(=O)NCC(N)CS | -25.8 | -26.0 | >99 |
| C=C(O)NCC(N)CS(C)(=O)=O | CC(=O)NCC(N)CS(C)(=O)=O | -26.8 | -27.7 | >99 |
| CC(O)=NCC(N)CS(C)(=O)=O | CC(=O)NCC(N)CS(C)(=O)=O | -11.1 | -12.6 | >99 |
| CC(O)=NCC(N)C=[N+]([O-])O | CC(=O)NCC(N)C[N+](=O)[O-] | -24.6 | -26.0 | >99 |
| CC(=O)NCC(N)C=[N+]([O-])O | CC(=O)NCC(N)C[N+](=O)[O-] | -12.3 | -12.2 | >99 |
| C=C(O)NCC(N)C[N+](=O)[O-] | CC(=O)NCC(N)C[N+](=O)[O-] | -24.8 | -26.7 | >99 |
| CC(O)=NCC(N)C[N+](=O)[O-] | CC(=O)NCC(N)C[N+](=O)[O-] | -12.4 | -13.0 | >99 |
| C=C(O)OCC(N)CBr | CC(=O)OCC(N)CBr | -25.8 | -26.2 | >99 |
| C=C(O)OCC(N)CC#N | CC(=O)OCC(N)CC#N | -27.3 | -27.8 | >99 |
| C=C(O)OCC(N)CC(F)(F)F | CC(=O)OCC(N)CC(F)(F)F | -26.5 | -27.1 | >99 |